Relaxed molecules: calculated positions (pm); atoms in the order of the SMILES, hydrogens last

atom x y z
N1 224.9 391.7 40.1
C2 115.2 305.6 36.5
C3 14.1 314.8 132.2
C4 -91.6 225.0 131.2
C5 -99.3 122.0 37.1
C6 -213.7 29.8 39.1
C7 -215.8 -101.6 10.8
C8 -102.1 -190.6 -18.0
C9 -117.5 -293.4 -111.4
C10 -13.5 -380.9 -140.5
C11 107.1 -366.5 -73.8
Cl12 237.8 -474.7 -108.9
C13 124.6 -267.0 21.8
C14 20.2 -180.1 49.2
C15 1.5 115.0 -59.5
C16 107.0 204.7 -60.0
H17 207.0 480.2 84.3
H18 271.5 403.5 -48.3
H19 18.3 392.6 207.4
H20 -169.6 234.3 205.8
H21 -308.7 75.0 65.8
H22 -312.8 -150.0 9.9
H23 -212.0 -304.6 -162.9
H24 -25.7 -459.5 -213.6
H25 218.7 -258.6 74.1
H26 33.4 -102.9 123.7
H27 -3.1 38.7 -136.0
H28 183.9 197.2 -135.9

Bonds of each atom but hydrogen, with their lengths:
N1: C2 139.5, H17 100.5, H18 100.6
C2: N1 139.5, C3 139.5, C16 139.9
C3: C2 139.5, C4 138.7, H19 108.3
C4: C3 138.7, C5 139.7, H20 108.3
C5: C4 139.7, C6 146.9, C15 139.8
C6: C5 146.9, C7 134.4, H21 108.5
C7: C6 134.4, C8 147.2, H22 108.4
C8: C7 147.2, C9 139.7, C14 139.9
C9: C8 139.7, C10 139.0, H23 108.2
C10: C9 139.0, C11 138.6, H24 108.0
C11: C10 138.6, Cl12 173.3, C13 139.1
Cl12: C11 173.3
C13: C11 139.1, C14 138.6, H25 108.0
C14: C8 139.9, C13 138.6, H26 108.1
C15: C5 139.8, C16 138.5, H27 108.1
C16: C2 139.9, C15 138.5, H28 108.3

Double bond: C6=C7
Aromatic bonds: C2:C3, C2:C16, C3:C4, C4:C5, C5:C15, C8:C9, C8:C14, C9:C10, C10:C11, C11:C13, C13:C14, C15:C16

SMILES: Nc1ccc(/C=C\c2ccc(Cl)cc2)cc1


atom x y z
C1 78.2 -141.6 -227.7
S2 103.2 19.7 -151.8
C3 29.3 -9.8 10.8
C4 -122.9 -28.8 4.6
C5 -192.1 93.4 -36.1
N6 -244.4 192.4 -64.8
C7 69.3 106.4 100.5
C8 38.4 84.0 245.9
O9 -7.5 -18.3 290.8
H10 131.0 -139.5 -322.7
H11 -27.0 -161.6 -247.1
H12 120.6 -220.3 -165.5
H13 71.7 -101.9 51.0
H14 -148.4 -108.5 -65.1
H15 -159.3 -58.2 103.0
H16 21.0 199.3 68.8
H17 176.9 124.6 93.1
H18 62.0 168.7 312.4

Bonds of each atom but hydrogen, with their lengths:
C1: S2 180.0, H10 108.7, H11 108.8, H12 108.9
S2: C1 180.0, C3 181.0
C3: S2 181.0, C4 153.5, C7 152.1, H13 109.1
C4: C3 153.5, C5 146.2, H14 108.9, H15 109.0
C5: C4 146.2, N6 115.6
N6: C5 115.6
C7: C3 152.1, C8 150.3, H16 109.4, H17 109.4
C8: C7 150.3, O9 120.8, H18 110.2
O9: C8 120.8

Double bond: C8=O9
Triple bond: C5#N6

SMILES: CS[C@H](CC#N)CC=O


atom x y z
C1 -193.4 -137.0 -285.9
C2 -95.8 -55.5 -207.8
C3 -60.1 -80.0 -81.2
C4 35.6 3.1 -10.0
N5 69.7 -21.6 110.2
C6 164.6 69.0 172.0
C7 102.2 134.1 294.4
H8 -276.9 -75.6 -319.7
H9 -146.5 -178.9 -375.0
H10 -232.9 -218.8 -226.0
H11 -51.0 29.6 -258.3
H12 -101.7 -163.7 -26.4
H13 77.4 88.4 -65.1
H14 251.3 10.3 202.5
H15 199.1 145.7 101.4
H16 174.4 197.8 345.1
H17 16.5 195.0 265.6
H18 67.6 57.8 363.9

Bonds of each atom but hydrogen, with their lengths:
C1: C2 149.2, H8 109.0, H9 109.1, H10 108.8
C2: C1 149.2, C3 133.8, H11 108.6
C3: C2 133.8, C4 145.4, H12 108.3
C4: C3 145.4, N5 127.4, H13 109.8
N5: C4 127.4, C6 145.0
C6: N5 145.0, C7 152.0, H14 109.1, H15 109.8
C7: C6 152.0, H16 108.8, H17 109.0, H18 108.9

Double bonds: C2=C3, C4=N5

SMILES: C/C=C/C=N/CC